Calculated positions (Å), relaxed molecules. Atoms in no particular order

atom x y z
H1 0.638 0.027 -0.662
H2 -0.722 -1.048 0.562
C3 -1.057 1.002 1.264
H4 3.140 -0.439 -3.324
O5 3.151 2.013 -2.925
C6 -1.281 -0.430 1.251
H7 -0.127 2.756 0.601
C8 -2.160 -1.023 2.067
H9 -2.738 -0.432 2.770
H10 1.431 -0.556 -2.851
H11 -2.197 -2.905 3.079
C12 2.419 1.271 -2.296
C13 2.420 -0.217 -2.543
H14 2.688 -0.758 -1.635
C15 -2.424 -2.488 2.095
C16 -0.191 1.682 0.480
H17 -3.469 -2.701 1.864
C18 1.518 1.830 -1.271
H19 -1.647 1.567 1.976
H20 1.576 2.906 -1.151
C21 0.674 1.099 -0.519
F22 -1.644 -3.155 1.170

Bonds of each atom but hydrogen, with their lengths:
C3: C6 1.449, C16 1.352, H19 1.084
O5: C12 1.217
C6: H2 1.081, C3 1.449, C8 1.338
C8: C6 1.338, H9 1.085, C15 1.489
C12: O5 1.217, C13 1.508, C18 1.475
C13: H4 1.085, H10 1.090, C12 1.508, H14 1.090
C15: C8 1.489, H11 1.093, H17 1.091, F22 1.382
C16: C3 1.352, H7 1.083, C21 1.444
C18: C12 1.475, H20 1.084, C21 1.346
C21: H1 1.082, C16 1.444, C18 1.346
F22: C15 1.382

Double bonds: C3=C16, O5=C12, C6=C8, C18=C21

SMILES: CC(=O)/C=C/C=C\C=C\CF

Atoms in the order of the SMILES: C13, C12, O5, C18, C21, C16, C3, C6, C8, C15, F22

---

atom x y z
C1 -2.816 0.215 0.793
H2 1.616 -1.381 -1.304
H3 -1.158 1.400 1.293
C4 1.849 -0.344 -1.047
O5 1.376 0.477 1.147
N6 3.266 -0.211 -0.801
C7 0.933 0.066 0.097
H8 3.515 -0.744 0.022
C9 -3.990 0.081 0.558
H10 -0.812 0.517 -1.035
H11 -0.764 -1.109 -0.415
H12 3.476 0.751 -0.566
H13 -1.101 -0.224 1.920
H14 1.570 0.244 -1.924
C15 -1.385 0.363 1.048
C16 -0.550 -0.070 -0.152
H17 -5.027 -0.032 0.364

Bonds of each atom but hydrogen, with their lengths:
C1: C9 1.205, C15 1.461
C4: H2 1.093, N6 1.444, C7 1.522, H14 1.092
O5: C7 1.211
N6: C4 1.444, H8 1.012, H12 1.012
C7: C4 1.522, O5 1.211, C16 1.510
C9: C1 1.205, H17 1.061
C15: C1 1.461, H3 1.089, H13 1.089, C16 1.525
C16: C7 1.510, H10 1.092, H11 1.093, C15 1.525

Double bond: O5=C7
Triple bond: C1#C9

SMILES: C#CCCC(=O)CN

Atoms in the order of the SMILES: C9, C1, C15, C16, C7, O5, C4, N6

---

atom x y z
H1 -2.326 -2.516 -2.848
C2 -0.353 0.533 -0.032
O3 2.332 -0.435 3.385
H4 0.178 2.167 -1.261
H5 -2.150 0.694 0.514
H6 2.127 -1.276 0.923
H7 -1.511 1.667 -1.405
C8 -0.112 0.467 -2.542
C9 1.162 -0.856 1.192
N10 -1.268 0.308 0.828
O11 0.163 0.460 3.183
B12 1.201 -0.224 2.655
H13 2.249 -0.064 4.268
H14 0.926 0.147 -2.455
O15 0.894 0.096 0.126
C16 -0.488 1.305 -1.314
H17 -0.572 0.456 2.540
H18 0.409 -1.645 1.133
C19 -0.971 -0.705 -2.687
H20 -0.190 1.088 -3.434
C21 -1.696 -1.665 -2.767

Bonds of each atom but hydrogen, with their lengths:
C2: N10 1.276, O15 1.331, C16 1.503
O3: B12 1.363, H13 0.961
C8: H14 1.090, C16 1.533, C19 1.460, H20 1.090
C9: H6 1.086, B12 1.594, O15 1.454, H18 1.092
N10: C2 1.276, H5 1.013
O11: B12 1.351, H17 0.977
B12: O3 1.363, C9 1.594, O11 1.351
O15: C2 1.331, C9 1.454
C16: C2 1.503, H4 1.091, H7 1.089, C8 1.533
C19: C8 1.460, C21 1.206
C21: H1 1.062, C19 1.206

Double bond: C2=N10
Triple bond: C19#C21

SMILES: C#CCCC(=N)OCB(O)O

Atoms in the order of the SMILES: C21, C19, C8, C16, C2, N10, O15, C9, B12, O11, O3